# Calculated conformers (isolated molecules, atoms numbered as in the SMILES, hydrogens last, machine-learned potential, ±0.1 kcal/mol)

## CC#CC=C=CC(N)=O

conformer: shape | ΔE (kcal/mol)
1: C5-C6-C7-N8 2°; C6-C7-N8-H15 10° | 0.00
2: C5-C6-C7-N8 -176°; C6-C7-N8-H15 12° | 2.47

## N#Cc1ccc(CCCC=O)cc1

1: C5-C6-C7-C8 -70°; C6-C7-C8-C9 -57°; C7-C8-C9-C10 -68°; C8-C9-C10-O11 -3° | 0.00
2: C5-C6-C7-C8 93°; C6-C7-C8-C9 178°; C7-C8-C9-C10 -72°; C8-C9-C10-O11 -5° | 0.12
3: C5-C6-C7-C8 106°; C6-C7-C8-C9 -62°; C7-C8-C9-C10 -180°; C8-C9-C10-O11 -1° | 0.54
4: C5-C6-C7-C8 -89°; C6-C7-C8-C9 -180°; C7-C8-C9-C10 -180°; C8-C9-C10-O11 0° | 0.89
5: C5-C6-C7-C8 -85°; C6-C7-C8-C9 -180°; C7-C8-C9-C10 68°; C8-C9-C10-O11 -117° | 1.54